# Geometry and vibrations (calculated, isolated molecules, Å, at the energy minimum)

## N[C@H]1CC[C@H]2CCCCS[C@@H]2S1, C9H17NS2

29
C9H17NS2
N 2.804 -0.840 2.043
C 2.950 -0.372 0.681
C 2.430 -1.407 -0.304
C 0.917 -1.574 -0.264
C 0.130 -0.312 -0.637
C -1.363 -0.660 -0.707
C -2.249 0.372 -1.415
C -2.943 1.373 -0.494
C -2.045 1.965 0.588
S -0.379 2.402 0.035
C 0.454 0.818 0.341
S 2.214 1.272 0.326
H 3.123 -0.130 2.689
H 1.832 -1.015 2.261
H 4.010 -0.200 0.500
H 2.912 -2.359 -0.076
H 2.731 -1.108 -1.309
H 0.595 -1.916 0.726
H 0.636 -2.369 -0.956
H 0.453 0.019 -1.629
H -1.434 -1.606 -1.247
H -1.741 -0.866 0.301
H -3.021 -0.147 -1.985
H -1.641 0.915 -2.139
H -3.355 2.180 -1.102
H -3.789 0.890 0.002
H -1.931 1.279 1.428
H -2.480 2.882 0.985
H 0.181 0.515 1.358

Harmonic vibrations (cm^-1): 71, 72, 127, 207, 212, 228, 244, 263, 295, 308, 327, 337, 394, 402, 430, 480, 514, 595, 665, 695, 727, 752, 794, 822, 853, 880, 900, 926, 935, 954, 987, 1036, 1046, 1071, 1087, 1103, 1128, 1138, 1148, 1160, 1190, 1212, 1231, 1245, 1254, 1290, 1296, 1312, 1324, 1324, 1369, 1381, 1382, 1393, 1393, 1401, 1410, 1466, 1480, 1486, 1492, 1500, 1502, 1666, 3000, 3007, 3008, 3022, 3029, 3041, 3043, 3050, 3061, 3070, 3073, 3075, 3088, 3096, 3107, 3508, 3591
Zero-point energy: 671 kJ/mol
Entropy at 298.15 K (vibrations below 60 cm^-1 counted as 60): 449.4 J/(mol K)
Rotational constants (GHz): 1.295, 0.518, 0.420

## N[C@H]1CC[C@@H]2CCCCS[C@H]2S1, C9H17NS2

29
C9H17NS2
N 3.715 -1.490 1.280
C 2.595 -0.586 1.150
C 2.547 0.006 -0.244
C 1.412 1.003 -0.440
C 0.008 0.422 -0.238
C -1.073 1.443 -0.626
C -2.213 0.831 -1.440
C -3.181 -0.061 -0.671
C -2.544 -1.181 0.144
S -1.792 -0.622 1.692
C -0.136 -0.081 1.198
S 1.019 -1.440 1.545
H 3.758 -1.876 2.214
H 3.611 -2.267 0.639
H 2.718 0.214 1.882
H 3.506 0.494 -0.432
H 2.448 -0.812 -0.963
H 1.545 1.852 0.239
H 1.470 1.405 -1.453
H -0.078 -0.447 -0.897
H -1.467 1.936 0.266
H -0.609 2.223 -1.234
H -1.773 0.259 -2.263
H -2.792 1.633 -1.903
H -3.778 0.550 0.009
H -3.875 -0.509 -1.387
H -1.820 -1.761 -0.429
H -3.314 -1.878 0.475
H 0.092 0.739 1.884

Harmonic vibrations (cm^-1): 60, 81, 123, 176, 206, 245, 260, 296, 298, 313, 326, 350, 397, 404, 433, 449, 501, 553, 662, 681, 734, 794, 819, 828, 864, 872, 881, 908, 939, 979, 996, 1026, 1044, 1070, 1106, 1108, 1127, 1140, 1152, 1160, 1205, 1214, 1229, 1242, 1268, 1291, 1293, 1307, 1327, 1333, 1369, 1378, 1382, 1391, 1393, 1407, 1422, 1468, 1481, 1483, 1490, 1494, 1499, 1661, 3009, 3014, 3021, 3023, 3024, 3028, 3036, 3044, 3054, 3064, 3068, 3074, 3078, 3079, 3106, 3495, 3583
Zero-point energy: 671 kJ/mol
Entropy at 298.15 K (vibrations below 60 cm^-1 counted as 60): 450.0 J/(mol K)
Rotational constants (GHz): 1.320, 0.500, 0.399

## N[C@H]1CCC[C@H](C(F)(F)F)[C@H](Nc2cc(CO)ns2)C1, C12H18F3N3OS

38
C12H18F3N3OS
N -0.889 0.991 -1.993
C 0.353 0.213 -2.059
C 1.511 1.203 -1.945
C 2.861 0.607 -1.557
C 3.075 0.506 -0.045
C 2.209 -0.490 0.738
C 2.800 -1.887 0.626
F 3.067 -2.271 -0.630
F 2.001 -2.838 1.147
F 3.957 -1.953 1.296
C 0.705 -0.381 0.430
N -0.047 -1.016 1.507
C -1.375 -0.707 1.669
C -2.117 0.300 1.100
C -3.439 0.279 1.617
C -4.528 1.235 1.221
O -5.738 0.971 1.884
N -3.727 -0.652 2.498
S -2.378 -1.574 2.775
C 0.308 -0.866 -0.972
H -1.680 0.414 -2.251
H -0.857 1.755 -2.658
H 0.456 -0.309 -3.018
H 1.232 1.973 -1.220
H 1.601 1.714 -2.907
H 3.004 -0.360 -2.039
H 3.649 1.256 -1.940
H 4.121 0.275 0.157
H 2.892 1.493 0.385
H 2.316 -0.256 1.799
H 0.467 0.683 0.501
H 0.192 -1.977 1.686
H -1.762 0.978 0.339
H -4.679 1.169 0.139
H -4.199 2.255 1.442
H -5.571 0.217 2.463
H -0.718 -1.237 -0.920
H 0.925 -1.713 -1.268

Harmonic vibrations (cm^-1): 33, 38, 50, 57, 67, 84, 124, 138, 168, 182, 204, 229, 246, 256, 280, 290, 299, 319, 341, 350, 385, 412, 436, 439, 486, 502, 514, 536, 554, 569, 586, 602, 628, 636, 671, 725, 780, 804, 820, 826, 847, 860, 870, 899, 930, 966, 986, 1002, 1033, 1039, 1050, 1068, 1093, 1102, 1109, 1130, 1139, 1162, 1179, 1200, 1208, 1218, 1250, 1252, 1263, 1269, 1294, 1304, 1310, 1333, 1340, 1352, 1378, 1389, 1399, 1407, 1409, 1420, 1432, 1442, 1483, 1489, 1494, 1496, 1506, 1509, 1517, 1544, 1592, 1659, 2977, 3014, 3022, 3040, 3041, 3049, 3051, 3053, 3068, 3069, 3089, 3100, 3114, 3213, 3485, 3571, 3622, 3740
Zero-point energy: 811 kJ/mol
Entropy at 298.15 K (vibrations below 60 cm^-1 counted as 60): 595.6 J/(mol K)
Rotational constants (GHz): 0.525, 0.176, 0.142

## N[C@H]1CCC[C@H](C(F)(F)F)[C@@H](Nc2cc(CO)ns2)C1, C12H18F3N3OS

38
C12H18F3N3OS
N 1.230 2.584 -1.749
C 1.969 2.101 -0.570
C 1.305 2.696 0.671
C 1.524 1.922 1.968
C 0.503 0.801 2.173
C 0.619 -0.451 1.297
C 1.642 -1.422 1.852
F 1.282 -1.851 3.069
F 1.765 -2.513 1.080
F 2.873 -0.902 1.983
C 0.792 -0.219 -0.219
N -0.400 0.422 -0.751
C -1.493 -0.328 -1.070
C -1.760 -1.656 -0.818
C -3.042 -2.002 -1.316
C -3.658 -3.370 -1.227
O -4.940 -3.416 -1.799
N -3.734 -1.053 -1.903
S -2.859 0.356 -1.879
C 2.039 0.572 -0.623
H 1.751 2.392 -2.596
H 1.114 3.589 -1.700
H 3.009 2.447 -0.587
H 1.671 3.719 0.785
H 0.230 2.770 0.487
H 2.546 1.544 2.028
H 1.407 2.613 2.804
H 0.521 0.478 3.214
H -0.490 1.219 2.000
H -0.321 -0.998 1.409
H 0.886 -1.209 -0.673
H -0.218 1.251 -1.308
H -1.092 -2.347 -0.328
H -3.002 -4.085 -1.733
H -3.712 -3.665 -0.175
H -5.121 -2.527 -2.130
H 2.289 0.299 -1.651
H 2.874 0.236 -0.012

Harmonic vibrations (cm^-1): 30, 39, 44, 55, 64, 100, 112, 145, 169, 176, 209, 213, 251, 263, 271, 301, 304, 331, 346, 358, 396, 412, 424, 445, 475, 492, 536, 561, 570, 583, 605, 632, 657, 683, 699, 725, 767, 775, 810, 819, 846, 853, 870, 905, 946, 957, 973, 1000, 1027, 1033, 1036, 1063, 1092, 1104, 1123, 1132, 1144, 1166, 1188, 1199, 1219, 1239, 1247, 1261, 1265, 1271, 1297, 1306, 1320, 1340, 1367, 1368, 1382, 1389, 1404, 1416, 1417, 1420, 1432, 1441, 1489, 1489, 1492, 1494, 1506, 1508, 1518, 1575, 1591, 1655, 2984, 3015, 3021, 3030, 3042, 3044, 3047, 3049, 3058, 3075, 3089, 3097, 3123, 3223, 3438, 3489, 3574, 3742
Zero-point energy: 812 kJ/mol
Entropy at 298.15 K (vibrations below 60 cm^-1 counted as 60): 593.3 J/(mol K)
Rotational constants (GHz): 0.437, 0.196, 0.151